## Conformers (computed, isolated molecules, atoms numbered as in the SMILES, hydrogens last, ±0.1 kcal/mol)

### NC#COC(=O)c1cnnn1C(=O)c1coc(CO)c1NO

| conformer | shape | relative energy (kcal/mol) |
| --- | --- | --- |
| 1 | C3-O4-C5-O6 -1°; O4-C5-C7-C8 -33°; N10-N11-C12-O13 143°; N11-C12-C14-C15 3°; O16-C17-C18-O19 100°; hydrogen bond O19-H···O22 2.21 Å; hydrogen bond N21-H···O13 2.17 Å | 0.00 |
| 2 | C3-O4-C5-O6 1°; O4-C5-C7-C8 31°; N10-N11-C12-O13 -142°; N11-C12-C14-C15 5°; O16-C17-C18-O19 -132°; hydrogen bond N21-H···O13 2.24 Å; hydrogen bond O22-H···O19 2.15 Å | 0.36 |
| 3 | C3-O4-C5-O6 -6°; O4-C5-C7-C8 126°; N10-N11-C12-O13 156°; N11-C12-C14-C15 3°; O16-C17-C18-O19 -132°; hydrogen bond N21-H···O13 2.20 Å; hydrogen bond O22-H···O19 2.14 Å | 0.95 |
| 4 | C3-O4-C5-O6 1°; O4-C5-C7-C8 32°; N10-N11-C12-O13 -141°; N11-C12-C14-C15 6°; O16-C17-C18-O19 155°; hydrogen bond O22-H···O13 2.07 Å | 1.52 |
| 5 | C3-O4-C5-O6 -7°; O4-C5-C7-C8 129°; N10-N11-C12-O13 153°; N11-C12-C14-C15 -7°; O16-C17-C18-O19 123°; hydrogen bond N21-H···O13 2.23 Å; hydrogen bond O22-H···O19 2.25 Å | 1.97 |

### NC#CS[C@@]1(SCc2nnc(CCO)[nH]2)COCO1

| conformer | shape | relative energy (kcal/mol) |
| --- | --- | --- |
| 1 | C3-S4-C5-S6 64°; S4-C5-S6-C7 -166°; C5-S6-C7-C8 60°; S6-C7-C8-N9 -136°; N10-C11-C12-C13 85°; hydrogen bond N1-H···O14 2.25 Å | 0.00 |
| 2 | C3-S4-C5-S6 -54°; S4-C5-S6-C7 -52°; C5-S6-C7-C8 -90°; S6-C7-C8-N9 -131°; N10-C11-C12-C13 -154°; hydrogen bond N15-H···O14 2.29 Å; hydrogen bond N15-H···O19 1.98 Å | 2.35 |
| 3 | C3-S4-C5-S6 177°; S4-C5-S6-C7 -80°; C5-S6-C7-C8 75°; S6-C7-C8-N9 -139°; N10-C11-C12-C13 -12°; hydrogen bond O14-H···N10 2.08 Å | 3.04 |
| 4 | C3-S4-C5-S6 179°; S4-C5-S6-C7 -177°; C5-S6-C7-C8 96°; S6-C7-C8-N9 124°; N10-C11-C12-C13 -135°; hydrogen bond N15-H···O14 2.22 Å; hydrogen bond N15-H···O19 2.06 Å | 3.15 |
| 5 | C3-S4-C5-S6 175°; S4-C5-S6-C7 -66°; C5-S6-C7-C8 -93°; S6-C7-C8-N9 -120°; N10-C11-C12-C13 2°; hydrogen bond N15-H···O19 2.00 Å | 4.53 |

### NC#CS[C@@H]1[C@@H](C(=O)O)OC[C@H]2OCCC[C@@]12CCO

| conformer | shape | relative energy (kcal/mol) |
| --- | --- | --- |
| 1 | C3-S4-C5-C6 -147°; C5-C6-C7-O8 -41°; C6-C7-O9-H25 -5°; C16-C17-C18-C19 53°; C17-C18-C19-O20 163°; hydrogen bond O9-H···O10 1.90 Å | 0.00 |
| 2 | C3-S4-C5-C6 45°; C5-C6-C7-O8 138°; C6-C7-O9-H25 -177°; C16-C17-C18-C19 -61°; C17-C18-C19-O20 -70° | 0.55 |
| 3 | C3-S4-C5-C6 -63°; C5-C6-C7-O8 -37°; C6-C7-O9-H25 178°; C16-C17-C18-C19 -76°; C17-C18-C19-O20 61° | 0.84 |
| 4 | C3-S4-C5-C6 -67°; C5-C6-C7-O8 143°; C6-C7-O9-H25 -175°; C16-C17-C18-C19 -79°; C17-C18-C19-O20 61° | 0.98 |
| 5 | C3-S4-C5-C6 58°; C5-C6-C7-O8 107°; C6-C7-O9-H25 178°; C16-C17-C18-C19 -146°; C17-C18-C19-O20 81°; hydrogen bond O20-H···O13 1.94 Å | 1.75 |

### NC#CS[C@@H]1[C@H](C(=O)O)OC[C@H]2OCCC[C@@]12CCO

| conformer | shape | relative energy (kcal/mol) |
| --- | --- | --- |
| 1 | C3-S4-C5-C6 -144°; C5-C6-C7-O8 57°; C6-C7-O9-H25 3°; C16-C17-C18-C19 53°; C17-C18-C19-O20 164°; S4 on C5 axial; C7 on C6 equatorial; O13 on C12 equatorial; C16 on C17 axial; C18 on C17 equatorial; C11 on C12 axial; C18 on C17 axial; C5 on C17 equatorial; hydrogen bond O9-H···O10 1.93 Å | 0.00 |
| 2 | C3-S4-C5-C6 -137°; C5-C6-C7-O8 54°; C6-C7-O9-H25 180°; C16-C17-C18-C19 -137°; C17-C18-C19-O20 80°; S4 on C5 axial; C7 on C6 equatorial; O13 on C12 equatorial; C16 on C17 axial; C18 on C17 equatorial; C11 on C12 axial; C18 on C17 axial; C5 on C17 equatorial; hydrogen bond O20-H···O13 1.90 Å | 3.07 |
| 3 | C3-S4-C5-C6 71°; C5-C6-C7-O8 -123°; C6-C7-O9-H25 -179°; C16-C17-C18-C19 59°; C17-C18-C19-O20 -82°; S4 on C5 axial; C7 on C6 equatorial; O13 on C12 equatorial; C16 on C17 axial; C18 on C17 equatorial; C11 on C12 axial; C18 on C17 axial; C5 on C17 equatorial | 3.59 |
| 4 | C3-S4-C5-C6 63°; C5-C6-C7-O8 65°; C6-C7-O9-H25 1°; C16-C17-C18-C19 -146°; C17-C18-C19-O20 180°; S4 on C5 axial; C7 on C6 equatorial; O13 on C12 equatorial; C16 on C17 axial; C18 on C17 equatorial; C11 on C12 axial; C18 on C17 axial; C5 on C17 equatorial; hydrogen bond O9-H···O10 1.93 Å | 4.46 |
| 5 | C3-S4-C5-C6 -136°; C5-C6-C7-O8 -112°; C6-C7-O9-H25 -176°; C16-C17-C18-C19 40°; C17-C18-C19-O20 57° | 6.17 |

### NC#Cc1cc(Br)c([C@@H](CCCO)NN)o1

| conformer | shape | relative energy (kcal/mol) |
| --- | --- | --- |
| 1 | C6-C8-C9-C10 134°; C8-C9-C10-C11 177°; C9-C10-C11-C12 50°; C10-C11-C12-O13 -81°; C11-C12-O13-H27 17° | 0.00 |
| 2 | C6-C8-C9-C10 91°; C8-C9-C10-C11 46°; C9-C10-C11-C12 75°; C10-C11-C12-O13 -69°; C11-C12-O13-H27 -45°; hydrogen bond N14-H···O13 2.00 Å | 0.64 |
| 3 | C6-C8-C9-C10 123°; C8-C9-C10-C11 -54°; C9-C10-C11-C12 -59°; C10-C11-C12-O13 -57°; C11-C12-O13-H27 176° | 0.99 |
| 4 | C6-C8-C9-C10 117°; C8-C9-C10-C11 -59°; C9-C10-C11-C12 89°; C10-C11-C12-O13 60°; C11-C12-O13-H27 64° | 1.43 |
| 5 | C6-C8-C9-C10 131°; C8-C9-C10-C11 -53°; C9-C10-C11-C12 -56°; C10-C11-C12-O13 -54°; C11-C12-O13-H27 -63° | 1.78 |

### N/C(=C(/F)[C@@H]1CCCC[C@@H]1C(F)F)[C@@H]1CCCCCCO1

| conformer | shape | relative energy (kcal/mol) |
| --- | --- | --- |
| 1 | H22-N1-C2-C3 -154°; C2-C3-C5-C6 -124°; C9-C10-C11-F12 -176°; N1-C2-C14-C15 80°; C3 on C5 axial; C11 on C10 equatorial; hydrogen bond N1-H···O21 2.17 Å | 0.00 |
| 2 | H22-N1-C2-C3 22°; C2-C3-C5-C6 -143°; C9-C10-C11-F12 170°; N1-C2-C14-C15 113°; C3 on C5 axial; C11 on C10 equatorial | 2.03 |
| 3 | H22-N1-C2-C3 -150°; C2-C3-C5-C6 -110°; C9-C10-C11-F12 -180°; N1-C2-C14-C15 78°; C3 on C5 axial; C11 on C10 equatorial | 2.39 |
| 4 | H22-N1-C2-C3 -153°; C2-C3-C5-C6 -124°; C9-C10-C11-F12 60°; N1-C2-C14-C15 79°; hydrogen bond N1-H···O21 2.16 Å | 3.82 |